## Computed conformers of C[Si](C)(C)O/C=C\[C@@H]1CO1 (isolated molecules, atoms numbered as in the SMILES, hydrogens last, machine-learned potential, ±0.1 kcal/mol)

conformer: shape, energy above the lowest (kcal/mol)
- 1: C1-Si2-O5-C6 -179°; Si2-O5-C6-C7 -170°; C6-C7-C8-C9 -153°, 0.00
- 2: C1-Si2-O5-C6 57°; Si2-O5-C6-C7 -176°; C6-C7-C8-C9 -151°, 0.02
- 3: C1-Si2-O5-C6 57°; Si2-O5-C6-C7 174°; C6-C7-C8-C9 -152°, 0.04